Reaction enthalpies from bond strengths, calculated (gas phase, 298.15 K, bond dissociation enthalpies in kJ/mol, ±2 kJ/mol):

CC(Br)CCC1CC1 + Br (hydrogen bromide) -> CC(Br)CBr + CC1CC1 (methylcyclopropane); broken C-C in CC(Br)CCC1CC1 354.5, Br-H in Br (hydrogen bromide) 364.7; formed C-Br in CC(Br)CBr 287.8, C-H in CC1CC1 (methylcyclopropane) 412.2; ΔH 719.2 - 700.0 = 19.2 kJ/mol

Cc1ccc2c(C(C)(C)C)c[nH]c2c1 + N (ammonia) -> CN (methylamine) + Cc1ccc2c(C(C)C)c[nH]c2c1; broken C-C in Cc1ccc2c(C(C)(C)C)c[nH]c2c1 322.0, N-H in N (ammonia) 448.6; formed C-N in CN (methylamine) 352.4, C-H in Cc1ccc2c(C(C)C)c[nH]c2c1 362.5; ΔH 770.6 - 714.9 = 55.7 kJ/mol